**Calculated conformers (gas phase, atoms numbered as in the SMILES, hydrogens last, ±0.1 kcal/mol)**

**CP(C)[C@@H]1CC(C(=O)O)(C(=O)O)CCC[C@H](Oc2c[nH]nn2)[C@@H]1Cl**

conformer,shape,ΔE (kcal/mol)
1,C1-P2-C4-C5 -62°; C5-C6-C7-O8 101°; C6-C7-O9-H34 178°; C5-C6-C10-O11 -11°; C6-C10-O12-H35 179°,0.00
2,C1-P2-C4-C5 -62°; C5-C6-C7-O8 97°; C6-C7-O9-H34 178°; C5-C6-C10-O11 176°; C6-C10-O12-H35 -179°,0.98
3,C1-P2-C4-C5 -65°; C5-C6-C7-O8 -116°; C6-C7-O9-H34 -179°; C5-C6-C10-O11 14°; C6-C10-O12-H35 -179°,1.73
4,C1-P2-C4-C5 -155°; C5-C6-C7-O8 5°; C6-C7-O9-H34 179°; C5-C6-C10-O11 -106°; C6-C10-O12-H35 -178°,2.26
5,C1-P2-C4-C5 -60°; C5-C6-C7-O8 99°; C6-C7-O9-H34 177°; C5-C6-C10-O11 -11°; C6-C10-O12-H35 180°,3.61

**CP(C)[C@@H]1CC(C(=O)O)(C(=O)O)CCC[C@H](Oc2c[nH]nn2)[C@H]1Cl**

conformer,shape,ΔE (kcal/mol)
1,C1-P2-C4-C5 -163°; C5-C6-C7-O8 100°; C6-C7-O9-H34 174°; C5-C6-C10-O11 -11°; C6-C10-O12-H35 179°,0.00
2,C1-P2-C4-C5 -62°; C5-C6-C7-O8 -1°; C6-C7-O9-H34 176°; C5-C6-C10-O11 95°; C6-C10-O12-H35 176°,0.36
3,C1-P2-C4-C5 42°; C5-C6-C7-O8 -1°; C6-C7-O9-H34 177°; C5-C6-C10-O11 94°; C6-C10-O12-H35 176°,0.88
4,C1-P2-C4-C5 45°; C5-C6-C7-O8 23°; C6-C7-O9-H34 11°; C5-C6-C10-O11 166°; C6-C10-O12-H35 -178°; hydrogen bond O9-H···O11 1.77 Å,1.57
5,C1-P2-C4-C5 42°; C5-C6-C7-O8 -5°; C6-C7-O9-H34 177°; C5-C6-C10-O11 94°; C6-C10-O12-H35 175°,1.73

**CP(C)[C@@H]1C[C@@H](C(=O)O)C[C@@H]2N[C@@H]21**

conformer,shape,ΔE (kcal/mol)
1,C1-P2-C4-C5 42°; C5-C6-C7-O8 121°; C6-C7-O9-H24 -180°,0.00
2,C1-P2-C4-C5 -81°; C5-C6-C7-O8 110°; C6-C7-O9-H24 179°,0.41
3,C1-P2-C4-C5 -63°; C5-C6-C7-O8 107°; C6-C7-O9-H24 178°,0.43
4,C1-P2-C4-C5 -180°; C5-C6-C7-O8 117°; C6-C7-O9-H24 179°,0.61
5,C1-P2-C4-C5 163°; C5-C6-C7-O8 104°; C6-C7-O9-H24 178°,1.74

**CP(C)[C@@H]1C[C@@H](C(=O)O)C[C@@H]2N[C@H]21**

conformer,shape,ΔE (kcal/mol)
1,C1-P2-C4-C5 -176°; C5-C6-C7-O8 15°; C6-C7-O9-H24 -178°,0.00
2,C1-P2-C4-C5 -177°; C5-C6-C7-O8 97°; C6-C7-O9-H24 177°,0.06
3,C1-P2-C4-C5 67°; C5-C6-C7-O8 98°; C6-C7-O9-H24 177°,0.86
4,C1-P2-C4-C5 68°; C5-C6-C7-O8 18°; C6-C7-O9-H24 -177°,1.12
5,C1-P2-C4-C5 -57°; C5-C6-C7-O8 94°; C6-C7-O9-H24 177°,1.56